Conformers of N#Cc1ccc(C/C(N)=N\O)cc1 (computed, isolated molecules, atoms numbered as in the SMILES, hydrogens last, ±0.4 kJ/mol):

conformer	shape	ΔE (kJ/mol)
1	C5-C6-C7-C8 64°; C6-C7-C8-N9 79°; C7-C8-N9-H18 -168°; C8-N10-O11-H20 -175°	0.00
2	C5-C6-C7-C8 77°; C6-C7-C8-N9 -90°; C7-C8-N9-H18 -47°; C8-N10-O11-H20 179°	2.39
3	C5-C6-C7-C8 86°; C6-C7-C8-N9 82°; C7-C8-N9-H18 46°; C8-N10-O11-H20 -176°	2.46